Bond dissociation enthalpies of c1ccc(C2CC2)c(C2CC2)c1, calculated (gas phase, 298.15 K, ±0.5 kcal/mol)

bond: radicals formed, bond dissociation enthalpy (kcal/mol)
- C-C: [c]1ccccc1C1CC1 + [CH]1CC1, 110.2
- C-H: [c]1ccc(C2CC2)c(C2CC2)c1 + [H] (hydrogen atom), 112.3
- C-H: [c]1cccc(C2CC2)c1C1CC1 + [H] (hydrogen atom), 111.4
- C-H: c1ccc(C2CC2)c([C]2CC2)c1 + [H] (hydrogen atom), 96.4
- C-H: [CH]1CC1c1ccccc1C1CC1 + [H] (hydrogen atom), 107.8